Conformers of C1CC[C@]23NCC[C@@H]2CS[C@@H]3C1 (calculated, isolated molecules, atoms numbered as in the SMILES, hydrogens last, ±0.1 kcal/mol):

conformer	shape	ΔE (kcal/mol)
1	N5 on C4 axial; C8 on C4 equatorial; S10 on C11 axial	0.00
2	differs in other angles	4.53
3	differs in other angles	6.68